Relaxed molecules, calculated positions (Å). Atoms in the order of the SMILES, hydrogens last

24
C9H10N2O2S
C -3.682 -1.834 -1.533
C -2.424 -1.171 -1.048
C -1.466 -1.885 -0.328
C -0.321 -1.267 0.145
C -0.100 0.093 -0.091
N 1.101 0.602 0.443
C 1.648 1.822 0.393
S 1.100 3.205 -0.329
N 2.878 1.915 1.069
C 3.553 0.949 1.749
O 3.212 -0.206 1.898
O 4.690 1.453 2.256
C -1.041 0.823 -0.810
C -2.186 0.180 -1.277
H -4.466 -1.778 -0.777
H -3.510 -2.885 -1.754
H -4.056 -1.353 -2.434
H -1.614 -2.940 -0.136
H 0.413 -1.839 0.699
H 1.656 -0.076 0.960
H 3.287 2.834 1.030
H 5.120 0.728 2.723
H -0.884 1.869 -1.006
H -2.908 0.758 -1.839

Bonds of each atom but hydrogen, with their lengths:
C1: C2 1.502, H15 1.091, H16 1.088, H17 1.088
C2: C1 1.502, C3 1.395, C14 1.391
C3: C2 1.395, C4 1.384, H18 1.082
C4: C3 1.384, C5 1.398, H19 1.083
C5: C4 1.398, N6 1.409, C13 1.391
N6: C5 1.409, C7 1.338, H20 1.017
C7: N6 1.338, S8 1.654, N9 1.407
S8: C7 1.654
N9: C7 1.407, C10 1.361, H21 1.007
C10: N9 1.361, O11 1.213, O12 1.343
O11: C10 1.213
O12: C10 1.343, H22 0.964
C13: C5 1.391, C14 1.394, H23 1.076
C14: C2 1.391, C13 1.394, H24 1.082

Double bonds: C7=S8, C10=O11
Aromatic bonds: C2:C3, C2:C14, C3:C4, C4:C5, C5:C13, C13:C14

SMILES: Cc1ccc(NC(=S)NC(=O)O)cc1


31
C11H16N2O2
C -4.184 0.376 1.318
O -3.650 -0.155 0.108
C -2.527 0.443 -0.349
C -2.015 -0.303 -1.558
N -1.306 -1.535 -1.222
N -2.034 1.437 0.266
C -0.791 2.018 -0.236
C 0.406 1.147 0.057
C 0.611 0.636 1.345
C 1.686 -0.188 1.621
C 2.592 -0.523 0.610
O 3.611 -1.343 0.980
C 4.550 -1.685 -0.020
C 2.408 -0.023 -0.672
C 1.314 0.807 -0.934
H -5.060 -0.225 1.537
H -4.453 1.422 1.191
H -3.454 0.303 2.122
H -1.348 0.332 -2.135
H -2.867 -0.553 -2.189
H -0.493 -1.316 -0.659
H -1.906 -2.127 -0.662
H -0.674 2.982 0.259
H -0.833 2.219 -1.310
H -0.093 0.882 2.127
H 1.847 -0.586 2.613
H 4.074 -2.227 -0.840
H 5.279 -2.327 0.462
H 5.049 -0.797 -0.413
H 3.087 -0.270 -1.474
H 1.173 1.181 -1.940

Bonds of each atom but hydrogen, with their lengths:
C1: O2 1.425, H16 1.085, H17 1.087, H18 1.088
O2: C1 1.425, C3 1.352
C3: O2 1.352, C4 1.510, N6 1.269
C4: C3 1.510, N5 1.461, H19 1.087, H20 1.089
N5: C4 1.461, H21 1.013, H22 1.012
N6: C3 1.269, C7 1.461
C7: N6 1.461, C8 1.509, H23 1.090, H24 1.093
C8: C7 1.509, C9 1.401, C15 1.386
C9: C8 1.401, C10 1.382, H25 1.081
C10: C9 1.382, C11 1.398, H26 1.081
C11: C10 1.398, O12 1.359, C14 1.388
O12: C11 1.359, C13 1.414
C13: O12 1.414, H27 1.092, H28 1.084, H29 1.092
C14: C11 1.388, C15 1.398, H30 1.079
C15: C8 1.386, C14 1.398, H31 1.082

Double bond: C3=N6
Aromatic bonds: C8:C9, C8:C15, C9:C10, C10:C11, C11:C14, C14:C15

C3=N6 E: O2 and C7 on opposite sides

SMILES: CO/C(CN)=N/Cc1ccc(OC)cc1


25
C7H15BO2
C 1.484 -1.895 1.310
C 1.276 -0.587 0.540
C 2.199 -0.581 -0.683
C 1.625 0.590 1.442
C -0.154 -0.545 0.064
C -1.081 0.367 0.367
C -2.479 0.368 -0.176
B -2.645 1.297 -1.446
O -1.587 1.622 -2.244
O -3.880 1.760 -1.778
H 2.520 -1.981 1.643
H 0.837 -1.934 2.186
H 1.257 -2.757 0.681
H 2.106 0.353 -1.237
H 3.240 -0.694 -0.374
H 1.956 -1.403 -1.358
H 1.499 1.540 0.922
H 1.001 0.602 2.336
H 2.665 0.516 1.760
H -0.442 -1.377 -0.578
H -0.814 1.199 1.010
H -2.756 -0.644 -0.488
H -3.199 0.661 0.588
H -0.771 1.246 -1.903
H -3.857 2.278 -2.587

Bonds of each atom but hydrogen, with their lengths:
C1: C2 1.532, H11 1.092, H12 1.090, H13 1.091
C2: C1 1.532, C3 1.532, C4 1.523, C5 1.508
C3: C2 1.532, H14 1.090, H15 1.092, H16 1.091
C4: C2 1.523, H17 1.090, H18 1.090, H19 1.090
C5: C2 1.508, C6 1.335, H20 1.090
C6: C5 1.335, C7 1.500, H21 1.085
C7: C6 1.500, B8 1.582, H22 1.095, H23 1.090
B8: C7 1.582, O9 1.364, O10 1.360
O9: B8 1.364, H24 0.961
O10: B8 1.360, H25 0.961

Double bond: C5=C6

C5=C6 E: C2 and C7 on opposite sides

SMILES: CC(C)(C)/C=C/CB(O)O


22
C8H10N2O2
O -0.057 -3.669 0.924
N 0.438 -2.577 1.153
O 1.635 -2.331 1.143
C -0.507 -1.452 1.441
C -1.372 -1.197 0.221
C -0.574 -0.725 -0.998
C 0.065 0.618 -0.775
C -0.681 1.791 -0.877
C -0.069 3.010 -0.624
N 1.216 3.140 -0.280
C 1.926 2.015 -0.186
C 1.404 0.746 -0.421
H -1.103 -1.779 2.289
H 0.111 -0.600 1.707
H -2.107 -0.439 0.495
H -1.914 -2.111 -0.019
H -1.248 -0.672 -1.852
H 0.193 -1.462 -1.245
H -1.725 1.759 -1.159
H -0.633 3.930 -0.704
H 2.965 2.130 0.091
H 2.035 -0.126 -0.322

Bonds of each atom but hydrogen, with their lengths:
O1: N2 1.221
N2: O1 1.221, O3 1.222, C4 1.497
O3: N2 1.222
C4: N2 1.497, C5 1.517, H13 1.087, H14 1.086
C5: C4 1.517, C6 1.532, H15 1.091, H16 1.089
C6: C5 1.532, C7 1.504, H17 1.089, H18 1.092
C7: C6 1.504, C8 1.394, C12 1.391
C8: C7 1.394, C9 1.387, H19 1.082
C9: C8 1.387, N10 1.337, H20 1.082
N10: C9 1.337, C11 1.334
C11: N10 1.334, C12 1.392, H21 1.081
C12: C7 1.391, C11 1.392, H22 1.081

Double bond: O1=N2
Aromatic bonds: C7:C8, C7:C12, C8:C9, C9:N10, N10:C11, C11:C12

SMILES: O=[N+]([O-])CCCc1ccncc1


23
C5H10B2O6
C -2.251 -2.196 2.216
C -1.641 -1.046 1.940
C -1.129 -0.691 0.584
O 0.260 -0.289 0.758
C 0.804 0.262 -0.321
O 0.182 0.389 -1.363
C 2.213 0.716 -0.111
B 3.096 0.756 -1.428
O 4.445 0.825 -1.267
O 2.560 0.754 -2.671
B -1.987 0.492 -0.062
O -2.981 0.281 -0.966
O -1.801 1.738 0.446
H -2.663 -2.392 3.195
H -2.359 -2.971 1.467
H -1.537 -0.281 2.699
H -1.138 -1.575 -0.059
H 2.145 1.743 0.264
H 2.677 0.141 0.686
H 4.897 0.880 -2.112
H 1.595 0.693 -2.613
H -3.017 -0.613 -1.304
H -2.371 2.384 0.023

Bonds of each atom but hydrogen, with their lengths:
C1: C2 1.331, H14 1.080, H15 1.083
C2: C1 1.331, C3 1.492, H16 1.083
C3: C2 1.492, O4 1.456, B11 1.598, H17 1.093
O4: C3 1.456, C5 1.328
C5: O4 1.328, O6 1.220, C7 1.495
O6: C5 1.220
C7: C5 1.495, B8 1.586, H18 1.095, H19 1.087
B8: C7 1.586, O9 1.360, O10 1.354
O9: B8 1.360, H20 0.960
O10: B8 1.354, H21 0.969
B11: C3 1.598, O12 1.360, O13 1.358
O12: B11 1.360, H22 0.956
O13: B11 1.358, H23 0.960

Double bonds: C1=C2, C5=O6

C3 [C@H]: H17, O4, B11 anticlockwise seen from C2

SMILES: C=C[C@H](OC(=O)CB(O)O)B(O)O


24
C9H9ClF3NO
N 1.133 -3.664 1.041
C 0.672 -2.501 0.420
C 1.570 -1.562 -0.088
C 1.109 -0.436 -0.755
C -0.254 -0.215 -0.942
C -0.761 1.031 -1.612
C -1.016 2.129 -0.599
Cl -1.803 3.529 -1.380
O 0.232 2.524 -0.063
C 0.245 2.840 1.247
F 1.471 3.207 1.560
F -0.097 1.802 2.015
F -0.592 3.832 1.547
C -1.145 -1.161 -0.436
C -0.695 -2.289 0.235
H 2.042 -3.576 1.460
H 0.475 -4.079 1.679
H 2.634 -1.715 0.041
H 1.821 0.287 -1.131
H -1.697 0.837 -2.132
H -0.045 1.411 -2.341
H -1.682 1.802 0.195
H -2.210 -1.018 -0.571
H -1.406 -3.014 0.611

Bonds of each atom but hydrogen, with their lengths:
N1: C2 1.397, H16 1.005, H17 1.006
C2: N1 1.397, C3 1.395, C15 1.396
C3: C2 1.395, C4 1.388, H18 1.083
C4: C3 1.388, C5 1.393, H19 1.082
C5: C4 1.393, C6 1.503, C14 1.395
C6: C5 1.503, C7 1.516, H20 1.088, H21 1.090
C7: C6 1.516, Cl8 1.786, O9 1.415, H22 1.087
Cl8: C7 1.786
O9: C7 1.415, C10 1.348
C10: O9 1.348, F11 1.317, F12 1.336, F13 1.332
F11: C10 1.317
F12: C10 1.336
F13: C10 1.332
C14: C5 1.395, C15 1.387, H23 1.083
C15: C2 1.396, C14 1.387, H24 1.083

Aromatic bonds: C2:C3, C2:C15, C3:C4, C4:C5, C5:C14, C14:C15

C7 [C@H]: H22, Cl8, O9 anticlockwise seen from C6

SMILES: Nc1ccc(C[C@H](Cl)OC(F)(F)F)cc1